Bonds broken and formed, calculated (gas phase, 298.15 K, bond dissociation enthalpies in kJ/mol, from a machine-learned potential, ±3 kJ/mol):

C#Cc1ncccc1-c1ccccc1 + C → C#CC + c1ccc(-c2cccnc2)cc1; broken C-C in C#Cc1ncccc1-c1ccccc1 549.4, C-H in C 438.0; formed C-C in C#CC 528.0, C-H in c1ccc(-c2cccnc2)cc1 446.0; ΔH 987.4 - 974.0 = 13.4 kJ/mol